**Calculated geometry (isolated molecules, Å, at the energy minimum)**

CC(=O)[C@@H](C=O)/C=C/[S@@](C)=O, C7H10O3S

Rotational constants (GHz): 1.745, 0.484, 0.421

21
C7H10O3S
C -1.82 1.88 1.81
C -0.91 0.83 1.26
O -0.93 -0.33 1.62
C 0.12 1.33 0.23
C 1.32 1.74 1.07
O 1.49 2.86 1.49
C 0.51 0.32 -0.81
C 0.91 -0.92 -0.55
S 1.41 -1.95 -1.90
C 0.12 -3.18 -1.66
O 1.08 -1.23 -3.15
H -1.24 2.75 2.11
H -2.39 1.49 2.64
H -2.50 2.21 1.02
H -0.27 2.24 -0.23
H 2.02 0.92 1.30
H 0.48 0.63 -1.85
H 0.98 -1.35 0.44
H 0.26 -3.94 -2.42
H -0.85 -2.69 -1.76
H 0.23 -3.62 -0.67

CCO[C@@H]1O[C@@H](/C=N/O)SC[C@@H]1[C@H](O)c1ccccc1, C14H19NO4S

Rotational constants (GHz): 0.528, 0.177, 0.166

39
C14H19NO4S
C 0.41 -2.71 2.05
C 0.84 -1.86 0.88
O 0.20 -0.59 1.01
C 0.47 0.28 -0.07
O 1.83 0.66 -0.10
C 2.28 1.36 1.05
C 3.74 1.56 0.89
N 4.51 1.11 1.80
O 5.84 1.40 1.51
S 1.48 2.98 1.21
C -0.21 2.33 1.24
C -0.48 1.46 0.02
C -1.96 1.01 -0.00
O -2.35 0.41 1.22
C -2.23 0.12 -1.21
C -2.53 -1.23 -1.06
C -2.72 -2.03 -2.18
C -2.61 -1.50 -3.46
C -2.33 -0.14 -3.61
C -2.14 0.66 -2.49
H 0.89 -3.69 1.99
H 0.69 -2.25 2.99
H -0.67 -2.86 2.04
H 1.92 -1.72 0.87
H 0.54 -2.31 -0.07
H 0.33 -0.25 -1.01
H 2.08 0.78 1.95
H 4.12 2.07 0.01
H 6.31 1.02 2.26
H -0.87 3.20 1.25
H -0.37 1.78 2.17
H -0.30 2.06 -0.87
H -2.57 1.91 -0.10
H -1.64 -0.19 1.46
H -2.63 -1.64 -0.07
H -2.95 -3.08 -2.05
H -2.76 -2.12 -4.33
H -2.26 0.29 -4.60
H -1.93 1.71 -2.62

CCO[C@@H]1O[C@@H](/C=N\O)SC[C@@H]1[C@@H](O)c1ccccc1, C14H19NO4S

Rotational constants (GHz): 0.599, 0.172, 0.150

39
C14H19NO4S
C 1.87 -0.37 3.80
C 0.43 -0.24 3.33
O 0.31 0.22 1.99
C 0.20 -0.77 1.03
O 1.41 -1.50 0.85
C 2.50 -0.68 0.45
C 3.70 -1.57 0.48
N 4.89 -1.21 0.77
O 4.97 0.15 1.07
S 2.29 -0.01 -1.22
C 0.72 0.82 -0.86
C -0.29 -0.17 -0.28
C -1.70 0.44 -0.16
O -1.59 1.73 0.41
C -2.38 0.47 -1.52
C -2.99 -0.69 -2.00
C -3.58 -0.70 -3.26
C -3.58 0.45 -4.04
C -2.98 1.61 -3.56
C -2.38 1.62 -2.30
H 2.39 -1.15 3.26
H 2.40 0.57 3.65
H 1.89 -0.60 4.86
H -0.09 -1.20 3.43
H -0.10 0.50 3.94
H -0.51 -1.54 1.37
H 2.62 0.15 1.14
H 3.57 -2.61 0.23
H 5.90 0.26 1.27
H 0.88 1.65 -0.18
H 0.36 1.22 -1.81
H -0.37 -1.01 -0.97
H -2.28 -0.22 0.50
H -2.48 2.09 0.47
H -2.99 -1.59 -1.40
H -4.05 -1.60 -3.62
H -4.05 0.45 -5.01
H -2.98 2.51 -4.16
H -1.91 2.52 -1.92